Proton affinities (calculated, gas phase, 298.15 K, ±0.02 eV):

**CC(=O)CCCCN(C)C**

ion formed: atom; proton affinity (eV)
CC(=O)CCCC[NH+](C)C: N; 10.539

**O=C(CCC#COC(F)(F)F)Nc1ccccc1**

[OH+]=C(CCC#COC(F)(F)F)Nc1ccccc1: O; 9.312

**OCc1nccc(C2CC2)n1**

OCc1nc(C2CC2)cc[nH+]1: N; 9.865
OCc1nccc(C2CC2)[nH+]1: N; 9.746

**C#Cc1cc(C(=O)O)[nH]n1**

C#Cc1cc(C(=O)O)[nH][nH+]1: N; 9.016
C#Cc1cc(C(O)=[OH+])[nH]n1: O; 8.149

**O=C1CCC(C2CC2)CC1Cc1ccccc1**

[OH+]=C1CCC(C2CC2)CC1Cc1ccccc1: O; 9.009

**COc1nc2ccc(C#N)cc2[nH]1**

COc1[nH]c2cc(C#N)ccc2[nH+]1: N; 9.418
COc1nc2ccc(C#[NH+])cc2[nH]1: N; 8.790
C[OH+]c1nc2ccc(C#N)cc2[nH]1: O; 7.201

**O=[N+]([O-])N=CC=CC(F)F**

O=[N+]([O-])[NH+]=CC=CC(F)F: N; 8.341

**CCCCCC(C)=O**

CCCCCC(C)=[OH+]: O; 8.674

**N#CCCNC(=O)C(N)CCl**

N#CCCNC(=O)C([NH3+])CCl: N; 9.570
N#CCCNC(=[OH+])C(N)CCl: O; 9.258
[NH+]#CCCNC(=O)C(N)CCl: N; 8.246

**CC(C)(C)C1CCN(C(=O)O)C1**

CC(C)(C)C1CCN(C(O)=[OH+])C1: O; 9.203

**C#CCC(C=C)OCC=CS(C)=O**

C#CCC(C=C)OCC=CS(C)=[OH+]: O; 9.605

**N#CCC(=C=O)Cc1ccc([N+](=O)[O-])cc1**

[NH+]#CCC(=C=O)Cc1ccc([N+](=O)[O-])cc1: N; 8.142
N#CCC(=C=[OH+])Cc1ccc([N+](=O)[O-])cc1: O; 6.903